Vibrations of CN(/C=C/Cl)CCC#N, C6H9ClN2 (calculated, isolated molecules, harmonic)

Harmonic vibrations (cm^-1): 44, 71, 117, 162, 167, 184, 270, 276, 320, 366, 439, 464, 478, 571, 754, 777, 865, 905, 950, 960, 1023, 1062, 1103, 1152, 1201, 1231, 1303, 1310, 1313, 1350, 1404, 1412, 1461, 1481, 1495, 1500, 1526, 1680, 2298, 2981, 3058, 3068, 3084, 3104, 3124, 3135, 3179, 3241
Zero-point energy: 3.931 eV
Entropy at 298.15 K (vibrations below 60 cm^-1 counted as 60): 419.8 J/(mol K)
Rotational constants (GHz): 2.701, 0.525, 0.463